# Calculated isomers (isolated molecules, 298.15 K)

## C10H13NOS (±0.01 eV)

{"isomer": "C=CC/N=C(\\Cc1cccs1)OC", "delta_h_relative_to_the_lowest_isomer_listed_ev": 0.000}
{"isomer": "C=CC/N=C(/Cc1cccs1)OC", "delta_h_relative_to_the_lowest_isomer_listed_ev": 0.168}

## C8H15NO3 (±0.02 eV)

{"isomer": "CC(=O)C[C@H](C)OC(=O)CCN", "delta_h_relative_to_the_lowest_isomer_listed_ev": 0.632}
{"isomer": "C[C@H](CN(C)C)OC(=O)CC=O", "delta_h_relative_to_the_lowest_isomer_listed_ev": 1.523}
{"isomer": "CCC(=O)O[C@H](C)CNC(C)=O", "delta_h_relative_to_the_lowest_isomer_listed_ev": 0.000}

## C9H16F2N2O7S3 (±0.014 eV)

{"isomer": "COC(=O)S[C@H]1OC[C@@H](S(N)(=O)=O)[C@H](CF)C[C@]1(F)S(N)(=O)=O", "delta_h_relative_to_the_lowest_isomer_listed_ev": 0.007}
{"isomer": "COC(=O)S[C@H]1OC[C@H](S(N)(=O)=O)[C@@H](CF)C[C@@]1(F)S(N)(=O)=O", "delta_h_relative_to_the_lowest_isomer_listed_ev": 0.000}
{"isomer": "COC(=O)S[C@H]1OC[C@H](S(N)(=O)=O)[C@@H](CF)C[C@]1(F)S(N)(=O)=O", "delta_h_relative_to_the_lowest_isomer_listed_ev": 0.123}
{"isomer": "COC(=O)S[C@H]1OC[C@H](S(N)(=O)=O)[C@H](CF)C[C@@]1(F)S(N)(=O)=O", "delta_h_relative_to_the_lowest_isomer_listed_ev": 0.164}

## C16H24N2O3S (±0.04 eV)

{"isomer": "CN[C@H]1CCC[C@]2(CCCc3cnoc3)CS[C@H](C(=O)O)[C@@H]12", "delta_h_relative_to_the_lowest_isomer_listed_ev": 0.177}
{"isomer": "O=S(=O)(N[C@H]1CCC[C@@H]2CCCOC[C@H]2N1)c1ccccc1", "delta_h_relative_to_the_lowest_isomer_listed_ev": 0.000}

## C10H19F3N2O (±0.011 eV)

{"isomer": "CN(C)[C@H]1CNCC[C@H]1COCC(F)(F)F", "delta_h_relative_to_the_lowest_isomer_listed_ev": 0.131}
{"isomer": "CN(C)[C@H]1CNCC[C@@H]1COCC(F)(F)F", "delta_h_relative_to_the_lowest_isomer_listed_ev": 0.000}

## C11H8ClF3 (±0.011 eV)

{"isomer": "C=C(Cl)/C=C/c1ccc(C(F)(F)F)cc1", "delta_h_relative_to_the_lowest_isomer_listed_ev": 0.000}
{"isomer": "C=C(Cl)/C=C\\c1ccc(C(F)(F)F)cc1", "delta_h_relative_to_the_lowest_isomer_listed_ev": 0.235}